**Proton affinities (calculated, isolated molecules, 298.15 K, from a machine-learned potential, ±2 kJ/mol)**

FC[SiH2]Cc1ccncc1

ion formed: atom | proton affinity (kJ/mol)
FC[SiH2]Cc1cc[nH+]cc1: N | 958.3

FC[SiH2]c1ccncc1

FC[SiH2]c1cc[nH+]cc1: N | 938.0

N#CC[SiH2]C(=O)O

[NH+]#CC[SiH2]C(=O)O: N | 814.7
N#CC[SiH2]C(O)=[OH+]: O | 808.9

N#CC[SiH2]CF

[NH+]#CC[SiH2]CF: N | 813.7

N#CC[SiH2]Cc1cccs1

[NH+]#CC[SiH2]Cc1cccs1: N | 839.3